Calculated bonds broken and formed (gas phase, 298.15 K, bond dissociation enthalpies in kJ/mol, from a machine-learned potential, ±1.9 kJ/mol)

O=C(NBr)NCCl + Br -> BrBr + NC(=O)NCCl; broken Br-N in O=C(NBr)NCCl 220.1, Br-H in Br 364.7; formed Br-Br in BrBr 192.5, N-H in NC(=O)NCCl 455.9; ΔH 584.8 - 648.4 = -63.6 kJ/mol